Electron affinities of radicals, computed (isolated molecules, 298.15 K, ±1.9 kJ/mol)

radical: anion | electron affinity (kJ/mol)
- C=CCC(=O)[CH]C: C=CCC(=O)[CH-]C | 169.2
- C=C[CH]C(=O)CC: C=C[CH-]C(=O)CC | 174.2
- CSC(=O)[CH]C(F)(F)F: CSC(=O)[CH-]C(F)(F)F | 286.2
- [C]#CC1CC1C=CC=C: [C-]#CC1CC1C=CC=C | 290.6